Electron affinities of radicals (computed, isolated molecules, 298.15 K, ±2 kJ/mol)

radical: anion; electron affinity (kJ/mol)
COC[CH]C(=O)OC(C)=O: COC[CH-]C(=O)OC(C)=O; 246.5
[CH2]C(=O)OC(=O)CCOC: [CH2-]C(=O)OC(=O)CCOC; 240.0
[NH]C(=O)C1CC(C(F)(F)F)C(=O)O1: [NH-]C(=O)C1CC(C(F)(F)F)C(=O)O1; 365.7
NC(=O)[C]1CC(C(F)(F)F)C(=O)O1: NC(=O)[C-]1CC(C(F)(F)F)C(=O)O1; 192.3
NC(=O)C1C[C](C(F)(F)F)C(=O)O1: NC(=O)C1C[C-](C(F)(F)F)C(=O)O1; 292.5
C=CC(SC=C[O])c1ccncc1: C=CC(SC=C[O-])c1ccncc1; 226.9
[CH2]C(=O)ONCO: [CH2-]C(=O)ONCO; 227.3
CC(=O)O[N]CO: CC(=O)O[N-]CO; 180.9
CC(=O)ONC[O]: CC(=O)ONC[O-]; 245.1
[O]C(=O)CC(=O)OO: O=C([O-])CC(=O)OO; 438.7
O=C(O)[CH]C(=O)OO: O=C(O)[CH-]C(=O)OO; 346.7
[O]OC(=O)CC(=O)O: O=C(O)CC(=O)O[O-]; 311.5
O=C[C]1CCOC1: O=C[C-]1CCOC1; 173.2
COC[N]C(=O)OCCc1ccccc1: COC[N-]C(=O)OCCc1ccccc1; 287.8
CC(C)C1=CC(C(C)C)=N[N]1: CC(C)c1cc(C(C)C)[n-]n1; 260.5
[CH2]S(=O)(=O)c1cc(Cl)nc(N(C)C)c1: [CH2-]S(=O)(=O)c1cc(Cl)nc(N(C)C)c1; 261.4